Bond dissociation enthalpies, calculated (gas phase, 298.15 K, from a machine-learned potential, ±0.5 kcal/mol)

O=Cc1cc(CO)[nH]n1:

| bond | radicals formed | bond dissociation enthalpy (kcal/mol) |
| --- | --- | --- |
| C-C | formyl radical ([CH]=O) + OCc1c[c]n[nH]1 | 104.2 |
| C-C | O=Cc1c[c][nH]n1 + [CH2]O | 107.5 |
| C-O | [CH2]c1cc(C=O)n[nH]1 + hydroxyl radical ([OH]) | 81.9 |
| C-H | O=[C]c1cc(CO)[nH]n1 + hydrogen atom ([H]) | 92.2 |
| C-H | O=Cc1[c]c(CO)[nH]n1 + hydrogen atom ([H]) | 122.0 |
| C-H | O=Cc1cc([CH]O)[nH]n1 + hydrogen atom ([H]) | 84.5 |
| O-H | [O]Cc1cc(C=O)n[nH]1 + hydrogen atom ([H]) | 105.6 |
| N-H | O=CC1=N[N]C(CO)=C1 + hydrogen atom ([H]) | 111.2 |

OC(c1ccc(OC(F)(F)F)nc1)c1ncc2ncncc2n1:

| bond | radicals formed | bond dissociation enthalpy (kcal/mol) |
| --- | --- | --- |
| C-O | hydroxyl radical ([OH]) + FC(F)(F)Oc1ccc([CH]c2ncc3ncncc3n2)cn1 | 77.2 |
| C-C | O[CH]c1ncc2ncncc2n1 + FC(F)(F)Oc1cc[c]cn1 | 84.2 |
| C-O | OC(c1cc[c]nc1)c1ncc2ncncc2n1 + [O]C(F)(F)F | 110.1 |
| C-O | [O]c1ccc(C(O)c2ncc3ncncc3n2)cn1 + F[C](F)F | 85.9 |
| C-F | OC(c1ccc(O[C](F)F)nc1)c1ncc2ncncc2n1 + fluorine atom ([F]) | 126.6 |
| C-C | O[CH]c1ccc(OC(F)(F)F)nc1 + [c]1ncc2ncncc2n1 | 89.1 |
| O-H | [O]C(c1ccc(OC(F)(F)F)nc1)c1ncc2ncncc2n1 + hydrogen atom ([H]) | 111.1 |
| C-H | O[C](c1ccc(OC(F)(F)F)nc1)c1ncc2ncncc2n1 + hydrogen atom ([H]) | 72.6 |
| C-H | OC(c1[c]cc(OC(F)(F)F)nc1)c1ncc2ncncc2n1 + hydrogen atom ([H]) | 113.5 |
| C-H | OC(c1c[c]c(OC(F)(F)F)nc1)c1ncc2ncncc2n1 + hydrogen atom ([H]) | 115.1 |
| C-H | OC(c1[c]nc(OC(F)(F)F)cc1)c1ncc2ncncc2n1 + hydrogen atom ([H]) | 109.3 |
| C-H | OC(c1ccc(OC(F)(F)F)nc1)c1n[c]c2ncncc2n1 + hydrogen atom ([H]) | 108.0 |
| C-H | OC(c1ccc(OC(F)(F)F)nc1)c1ncc2n[c]ncc2n1 + hydrogen atom ([H]) | 110.2 |
| C-H | OC(c1ccc(OC(F)(F)F)nc1)c1ncc2ncn[c]c2n1 + hydrogen atom ([H]) | 107.2 |

NC(=O)CC(O)CCl:

| bond | radicals formed | bond dissociation enthalpy (kcal/mol) |
| --- | --- | --- |
| C-N | amino radical ([NH2]) + O=[C]CC(O)CCl | 101.6 |
| C-C | N[C]=O + [CH2]C(O)CCl | 90.4 |
| C-C | [CH2]C(N)=O + O[CH]CCl | 85.2 |
| C-O | NC(=O)C[CH]CCl + hydroxyl radical ([OH]) | 97.1 |
| C-C | NC(=O)C[CH]O + [CH2]Cl | 85.4 |
| C-Cl | [CH2]C(O)CC(N)=O + chlorine atom ([Cl]) | 86.2 |
| N-H | [NH]C(=O)CC(O)CCl + hydrogen atom ([H]) | 113.9 |
| C-H | NC(=O)[CH]C(O)CCl + hydrogen atom ([H]) | 97.0 |
| C-H | NC(=O)C[C](O)CCl + hydrogen atom ([H]) | 91.0 |
| O-H | NC(=O)CC([O])CCl + hydrogen atom ([H]) | 109.7 |
| C-H | NC(=O)CC(O)[CH]Cl + hydrogen atom ([H]) | 99.1 |

C#CCCC=NO:

| bond | radicals formed | bond dissociation enthalpy (kcal/mol) |
| --- | --- | --- |
| C-C | [C]#C + [CH2]CC=NO | 125.3 |
| C-C | C#C[CH2] + [CH2]C=NO | 64.1 |
| C-C | C#CC[CH2] + [CH]=NO | 97.7 |
| N-O | C#CCCC=[N] + hydroxyl radical ([OH]) | 61.7 |
| C-H | [C]#CCCC=NO + hydrogen atom ([H]) | 133.3 |
| C-H | C#C[CH]CC=NO + hydrogen atom ([H]) | 89.9 |
| C-H | C#CC[CH]C=NO + hydrogen atom ([H]) | 86.2 |
| C-H | C#CCC[C]=NO + hydrogen atom ([H]) | 104.0 |
| O-H | C#CCCC=N[O] + hydrogen atom ([H]) | 84.6 |

CC(=O)OCNC(=O)OCC(N)=O:

| bond | radicals formed | bond dissociation enthalpy (kcal/mol) |
| --- | --- | --- |
| C-C | methyl radical ([CH3]) + NC(=O)COC(=O)NCO[C]=O | 95.2 |
| C-O | acetyl radical (C[C]=O) + NC(=O)COC(=O)NC[O] | 101.1 |
| C-O | CC([O])=O + [CH2]NC(=O)OCC(N)=O | 86.1 |
| C-N | [CH2]OC(C)=O + [NH]C(=O)OCC(N)=O | 99.6 |
| C-N | CC(=O)OC[NH] + NC(=O)CO[C]=O | 104.3 |
| C-O | CC(=O)OCN[C]=O + NC(=O)C[O] | 97.9 |
| C-O | CC(=O)OCNC([O])=O + [CH2]C(N)=O | 85.1 |
| C-C | [CH2]OC(=O)NCOC(C)=O + N[C]=O | 85.4 |
| C-N | CC(=O)OCNC(=O)OC[C]=O + amino radical ([NH2]) | 99.5 |
| C-H | [CH2]C(=O)OCNC(=O)OCC(N)=O + hydrogen atom ([H]) | 98.0 |
| C-H | CC(=O)O[CH]NC(=O)OCC(N)=O + hydrogen atom ([H]) | 100.2 |
| N-H | CC(=O)OC[N]C(=O)OCC(N)=O + hydrogen atom ([H]) | 111.0 |
| C-H | CC(=O)OCNC(=O)O[CH]C(N)=O + hydrogen atom ([H]) | 92.2 |
| N-H | CC(=O)OCNC(=O)OCC([NH])=O + hydrogen atom ([H]) | 113.9 |

O=C=C(O)CCCO:

| bond | radicals formed | bond dissociation enthalpy (kcal/mol) |
| --- | --- | --- |
| C-O | O=C=[C]CCCO + hydroxyl radical ([OH]) | 89.4 |
| C-C | O=C=[C]O + [CH2]CCO | 86.9 |
| C-C | [CH2]C(O)=C=O + [CH2]CO | 69.8 |
| C-C | [CH2]CC(O)=C=O + [CH2]O | 89.9 |
| C-O | [CH2]CCC(O)=C=O + hydroxyl radical ([OH]) | 96.9 |
| O-H | [O]C(=C=O)CCCO + hydrogen atom ([H]) | 70.8 |
| C-H | O=C=C(O)[CH]CCO + hydrogen atom ([H]) | 76.9 |
| C-H | O=C=C(O)C[CH]CO + hydrogen atom ([H]) | 99.2 |
| C-H | O=C=C(O)CC[CH]O + hydrogen atom ([H]) | 96.1 |
| O-H | [O]CCCC(O)=C=O + hydrogen atom ([H]) | 106.8 |